Proton affinities, computed (gas phase, 298.15 K, machine-learned potential, ±0.02 eV):

CC(=O)CC=NCOC(F)(F)F:

ion formed,atom,proton affinity (eV)
CC(=O)CC=[NH+]COC(F)(F)F,N,9.580

CC(=O)CN=CC#N:

ion formed,atom,proton affinity (eV)
CC(=O)C[NH+]=CC#N,N,8.892
CC(=[OH+])CN=CC#N,O,8.526
CC(=O)CN=CC#[NH+],N,8.097

CC(=O)CN=CCN:

ion formed,atom,proton affinity (eV)
CC(=O)C[NH+]=CCN,N,10.046
CC(=O)CN=CC[NH3+],N,9.791

CC(=O)CN=CCc1ccccc1:

ion formed,atom,proton affinity (eV)
CC(=O)C[NH+]=CCc1ccccc1,N,9.999

CC(=O)CN=CN(C)C:

ion formed,atom,proton affinity (eV)
CC(=O)C[NH+]=CN(C)C,N,10.466

CC(=O)CN=COC(C)=O:

ion formed,atom,proton affinity (eV)
CC(=O)C[NH+]=COC(C)=O,N,9.778

CC(=O)NC=NCN:

ion formed,atom,proton affinity (eV)
CC(=O)NC=[NH+]CN,N,10.120
CC(=O)NC=NC[NH3+],N,9.506

CC(=O)NC=NCN(C)C:

ion formed,atom,proton affinity (eV)
CC(=O)NC=NC[NH+](C)C,N,10.135
CC(=O)NC=[NH+]CN(C)C,N,10.124